Calculated positions (Å) and forces (meV/Å, ±9), a distorted molecule. Atoms in the order of the SMILES, hydrogens last

# C=C[C@@H](C)O/C=C\C

Energy above the relaxed shape: 2555 meV

{"atoms": ["C", "C", "C", "C", "O", "C", "C", "C", "H", "H", "H", "H", "H", "H", "H", "H", "H", "H", "H", "H"],
 "positions": [[-2.736, 0.159, 0.0], [-1.795, 0.243, 0.731], [-0.671, 0.965, 0.054], [-0.312, 2.248, 0.77], [0.519, 0.168, 0.057], [0.459, -0.949, -0.725], [1.52, -1.73, -0.921], [2.873, -1.493, -0.33], [-3.77, -0.495, 0.689], [-3.174, 0.322, -0.858], [-1.599, -0.08, 1.747], [-0.951, 1.178, -0.983], [-0.025, 2.031, 1.799], [0.525, 2.736, 0.272], [-1.165, 2.923, 0.781], [-0.507, -1.167, -1.164], [1.369, -2.598, -1.549], [2.889, -0.567, 0.24], [3.157, -2.31, 0.335], [3.634, -1.431, -1.108]],
 "forces": [[-12335.0, -5574.0, 2210.0], [9488.0, 2097.0, 4057.0], [1330.0, 360.0, 556.0], [95.0, 58.0, -61.0], [130.0, -14.0, -74.0], [42.0, 54.0, 35.0], [-9.0, -41.0, -17.0], [-6.0, 14.0, 6.0], [2500.0, 1722.0, -2019.0], [-813.0, 1421.0, -4572.0], [-456.0, -105.0, -170.0], [34.0, -7.0, 49.0], [6.0, -1.0, -3.0], [-10.0, 18.0, 25.0], [-4.0, 7.0, -3.0], [3.0, -13.0, -22.0], [3.0, 12.0, 6.0], [1.0, -8.0, -1.0], [3.0, 3.0, -2.0], [-4.0, -3.0, 0.0]]}